Electron affinities of radicals (computed, gas phase, 298.15 K, machine-learned potential, ±0.5 kcal/mol):

radical,anion,electron affinity (kcal/mol)
N#Cc1cc([NH])ccn1,N#Cc1cc([NH-])ccn1,67.4
Fc1cc([S])ccn1,Fc1cc([S-])ccn1,71.4
N#Cc1cc([S])ccn1,N#Cc1cc([S-])ccn1,78.6
N#Cc1cc([O])ccn1,N#Cc1cc([O-])ccn1,84.6